# Enthalpies of homolysis (computed, gas phase, 298.15 K, from a machine-learned potential, ±2 kJ/mol)

## CC(C)(C)CCC(Cl)Cl

bond: radicals formed | enthalpy of homolysis (kJ/mol)
- C-H: [CH2]C(C)(C)CCC(Cl)Cl + hydrogen atom ([H]) | 426
- C-H: CC(C)(C)[CH]CC(Cl)Cl + hydrogen atom ([H]) | 416
- C-H: CC(C)(C)C[CH]C(Cl)Cl + hydrogen atom ([H]) | 411
- C-H: CC(C)(C)CC[C](Cl)Cl + hydrogen atom ([H]) | 396
- C-C: [CH2]C(C)(C)C + [CH2]C(Cl)Cl | 379
- C-C: [CH2]CC(C)(C)C + Cl[CH]Cl | 366
- C-C: methyl radical ([CH3]) + C[C](C)CCC(Cl)Cl | 362
- C-C: tert-butyl radical (C[C](C)C) + [CH2]CC(Cl)Cl | 361
- C-Cl: CC(C)(C)CC[CH]Cl + chlorine atom ([Cl]) | 335

## C=CCC(=O)OCF

- C-F: [CH2]OC(=O)CC=C + fluorine atom ([F]) | 482
- C-H: [CH]=CCC(=O)OCF + hydrogen atom ([H]) | 466
- C-H: C=[C]CC(=O)OCF + hydrogen atom ([H]) | 457
- C-H: C=CCC(=O)O[CH]F + hydrogen atom ([H]) | 425
- C-C: vinyl radical ([CH]=C) + [CH2]C(=O)OCF | 403
- C-O: C=CC[C]=O + [O]CF | 396
- C-O: C=CCC([O])=O + [CH2]F | 394
- C-H: C=C[CH]C(=O)OCF + hydrogen atom ([H]) | 341
- C-C: allyl radical ([CH2]C=C) + O=[C]OCF | 329

## CP(C)COCOCC(F)(F)F

- C-F: CP(C)COCOC[C](F)F + fluorine atom ([F]) | 533
- C-H: CP(C)CO[CH]OCC(F)(F)F + hydrogen atom ([H]) | 412
- C-H: [CH2]P(C)COCOCC(F)(F)F + hydrogen atom ([H]) | 412
- C-H: CP(C)COCO[CH]C(F)(F)F + hydrogen atom ([H]) | 405
- C-C: [CH2]OCOCP(C)C + F[C](F)F | 400
- C-H: CP(C)[CH]OCOCC(F)(F)F + hydrogen atom ([H]) | 391
- C-O: [CH2]OCP(C)C + [O]CC(F)(F)F | 378
- C-O: CP(C)COC[O] + [CH2]C(F)(F)F | 356
- C-O: CP(C)C[O] + [CH2]OCC(F)(F)F | 347
- C-O: [CH2]P(C)C + [O]COCC(F)(F)F | 330
- C-P: methyl radical ([CH3]) + C[P]COCOCC(F)(F)F | 317
- C-P: C[P]C + [CH2]OCOCC(F)(F)F | 292